# Conformers, computed (isolated molecules, atoms numbered as in the SMILES, hydrogens last, machine-learned potential, ±0.1 kcal/mol)

## CC(=O)O[C@@H]1C=C[C@@H](F)C=C1

| conformer | shape | ΔE (kcal/mol) |
| --- | --- | --- |
| 1 | C1-C2-O4-C5 -179°; C2-O4-C5-C6 -156° | 0.00 |
| 2 | C1-C2-O4-C5 179°; C2-O4-C5-C6 65° | 2.08 |

## CC(=O)O[C@@H]1C=C[C@H]([S@](C)=O)C=C1

| conformer | shape | ΔE (kcal/mol) |
| --- | --- | --- |
| 1 | C1-C2-O4-C5 -180°; C2-O4-C5-C6 -79°; C7-C8-S9-C10 -69° | 0.00 |
| 2 | C1-C2-O4-C5 180°; C2-O4-C5-C6 -159°; C7-C8-S9-C10 171° | 1.74 |
| 3 | C1-C2-O4-C5 179°; C2-O4-C5-C6 62°; C7-C8-S9-C10 -69° | 1.89 |
| 4 | C1-C2-O4-C5 179°; C2-O4-C5-C6 -77°; C7-C8-S9-C10 59° | 3.33 |

## CC(=O)O[C@@H]1C=C[C@@H]([SiH3])C=C1

| conformer | shape | ΔE (kcal/mol) |
| --- | --- | --- |
| 1 | C1-C2-O4-C5 -180°; C2-O4-C5-C6 -158° | 0.00 |
| 2 | C1-C2-O4-C5 180°; C2-O4-C5-C6 64° | 3.16 |
| 3 | C1-C2-O4-C5 -5°; C2-O4-C5-C6 -87° | 7.88 |